Geometry, calculated (gas phase, Å, at the energy minimum)

34
C12H21N
H -3.0769 1.1662 0.5461
C 1.6339 0.8478 1.1789
C 2.9653 -0.8675 1.0179
H -2.8006 -1.2759 -2.2536
H 3.7646 1.0471 1.9105
C -2.5984 0.5645 -0.2319
C 1.4581 -0.6429 0.7526
C 1.0474 -0.8050 -0.7003
H 3.1476 -1.3516 1.9758
H -1.0832 -2.3403 -0.1591
H 3.5154 -1.4032 0.2448
H 1.2326 -1.8417 -0.9997
H -2.7279 1.1044 -1.1766
H 1.3276 2.8944 0.6233
C -0.4350 -0.4659 -0.9844
H -0.8384 2.4496 -0.6427
H 1.3121 0.9935 2.2127
H -0.9344 2.2950 1.0966
H 1.7063 -0.1984 -1.3248
H -3.2254 -1.3062 0.6241
C -1.2176 -1.7832 -1.0935
H -1.0111 -0.0681 1.0327
N -2.6476 -1.6628 -1.3297
C 1.0214 1.9028 0.2801
C -0.5019 1.8393 0.2010
H -0.7867 -2.3935 -1.8887
H -0.5045 0.0431 -1.9542
H 0.7975 -1.2276 1.3936
C -3.2746 -0.7942 -0.3414
H -4.3296 -0.6854 -0.5932
H 3.5598 1.0711 0.1545
H 1.4408 1.7933 -0.7223
C -1.1037 0.4378 0.0647
C 3.1672 0.6633 1.0863

Structure: C1C[C@@H]2CC[C@@H]3CC[C@@H]3C[C@H]2CN1